Calculated reaction enthalpies from bond strengths (isolated molecules, 298.15 K, bond dissociation enthalpies in kJ/mol, ±3 kJ/mol)

CC(=O)NCC(=O)N(C)CC(=O)O + CCl → C + CN(CC(=O)O)C(=O)CNC(=O)CCl; broken H-C in CC(=O)NCC(=O)N(C)CC(=O)O 412, C-Cl in CCl 350; formed H-C in C 438, C-Cl in CN(CC(=O)O)C(=O)CNC(=O)CCl 333; ΔH 762 - 771 = -9 kJ/mol